**Computed conformers of C#C[C@@]1([C@](C)(NS(=O)(=O)c2nc[nH]n2)c2nnno2)CCNC1 (isolated molecules, atoms numbered as in the SMILES, hydrogens last, from a machine-learned potential, ±0.1 kcal/mol)**

conformer: shape | relative energy (kcal/mol)
1: C2-C3-C4-C5 60°; C3-C4-N6-S7 -162°; C4-N6-S7-O8 -15°; N6-S7-C10-N11 46°; C3-C4-C15-N16 67° | 0.00
2: C2-C3-C4-C5 -53°; C3-C4-N6-S7 172°; C4-N6-S7-O8 30°; N6-S7-C10-N11 162°; C3-C4-C15-N16 -96°; hydrogen bond N6-H···N22 1.98 Å | 0.08
3: C2-C3-C4-C5 66°; C3-C4-N6-S7 174°; C4-N6-S7-O8 35°; N6-S7-C10-N11 -48°; C3-C4-C15-N16 -92° | 0.16
4: C2-C3-C4-C5 58°; C3-C4-N6-S7 158°; C4-N6-S7-O8 168°; N6-S7-C10-N11 59°; C3-C4-C15-N16 -121° | 1.84
5: C2-C3-C4-C5 63°; C3-C4-N6-S7 162°; C4-N6-S7-O8 176°; N6-S7-C10-N11 94°; C3-C4-C15-N16 -89° | 2.69